## Enthalpies of homolysis of CCC#CCNC(C)=O (computed, gas phase, 298.15 K, machine-learned potential, ±0.02 eV)

bond: radicals formed, enthalpy of homolysis (eV)
C-C: [CH2]C + [C]#CCNC(C)=O, 5.415
C-C: [C]#CCC + [CH2]NC(C)=O, 5.032
N-H: CCC#CC[N]C(C)=O + [H], 4.697
C-H: [CH2]CC#CCNC(C)=O + [H], 4.440
C-H: [CH2]C(=O)NCC#CCC + [H], 4.272
C-N: CCC#CC[NH] + C[C]=O, 4.180
C-H: C[CH]C#CCNC(C)=O + [H], 3.846
C-C: CCC#CCN[C]=O + [CH3], 3.834
C-N: [CH2]C#CCC + CC([NH])=O, 3.570
C-H: CCC#C[CH]NC(C)=O + [H], 3.565
C-C: [CH3] + [CH2]C#CCNC(C)=O, 3.420